**Proton affinities (calculated, isolated molecules, 298.15 K, from a machine-learned potential, ±0.5 kcal/mol)**

CC#CC1NC1c1ccc(C#N)cc1:

ion formed	atom	proton affinity (kcal/mol)
CC#CC1[NH2+]C1c1ccc(C#N)cc1	N	214.9
CC#CC1NC1c1ccc(C#[NH+])cc1	N	198.9

CC(=O)C1NC1CF:

ion formed	atom	proton affinity (kcal/mol)
CC(=O)C1[NH2+]C1CF	N	216.1
CC(=[OH+])C1NC1CF	O	204.2

CC(=O)CC1NC1C(C)(C)C:

ion formed	atom	proton affinity (kcal/mol)
CC(=O)CC1[NH2+]C1C(C)(C)C	N	233.2

CC(=O)CC1NC1NC(C)=O:

ion formed	atom	proton affinity (kcal/mol)
CC(=O)CC1[NH2+]C1NC(C)=O	N	230.5
CC(=O)CC1NC1NC(C)=[OH+]	O	224.3

CC(=O)NC1NC1C:

ion formed	atom	proton affinity (kcal/mol)
CC(=O)NC1[NH2+]C1C	N	226.0
CC(=[OH+])NC1NC1C	O	224.0

CC(=O)NC1NC1c1cccs1:

ion formed	atom	proton affinity (kcal/mol)
CC(=O)NC1[NH2+]C1c1cccs1	N	224.4
CC(=[OH+])NC1NC1c1cccs1	O	223.0